**Conformers of O=[N+]([O-])c1ccc([C@H]2CC[C@@H](C(F)(F)F)C2)cc1, computed (isolated molecules, atoms numbered as in the SMILES, hydrogens last, ±0.1 kcal/mol)**

| conformer | shape | energy above the lowest (kcal/mol) |
| --- | --- | --- |
| 1 | O1-N2-C4-C5 2°; C6-C7-C8-C9 122°; C10-C11-C12-F13 -64° | 0.00 |
| 2 | O1-N2-C4-C5 180°; C6-C7-C8-C9 -59°; C10-C11-C12-F13 -65° | 0.03 |
| 3 | O1-N2-C4-C5 178°; C6-C7-C8-C9 -59°; C10-C11-C12-F13 59° | 1.11 |